**Computed heats of reaction (gas phase, 298.15 K, machine-learned potential, ±3 kJ/mol)**

| reaction | heat of reaction (kJ/mol) | ΔG (kJ/mol) |
| --- | --- | --- |
| NC(=O)C1CNCCO1 + C → CC1CNCCO1 + NC=O | 35.4 | 25.9 |
| NC(=O)C1CNCCO1 + ClCl → NC(=O)C1OCCNC1Cl + Cl | -121.9 | -118.7 |